# Geometry of C#CCC[C@](N)(C#N)OC(C)=O, C8H10N2O2, computed (isolated molecules, Å, at the energy minimum)

22
C#CCC[C@](N)(C#N)OC(C)=O
C -3.364 1.330 0.827
H 0.124 -0.105 2.472
N -0.695 -2.803 0.393
H -4.128 1.238 1.590
H -3.041 2.365 0.739
H 1.836 -1.871 -0.848
O -1.229 0.542 0.245
N 0.692 0.050 1.651
C -0.028 -0.255 0.464
C 2.092 -0.810 -0.833
C -2.195 0.469 1.192
H 1.021 1.005 1.631
C 2.875 -0.484 -2.022
O -2.098 -0.203 2.185
H -3.756 1.022 -0.140
C -0.426 -1.682 0.477
C 3.495 -0.191 -3.013
H 0.204 -0.151 -1.655
H 4.051 0.052 -3.883
C 0.817 0.029 -0.774
H 2.690 -0.639 0.061
H 1.062 1.092 -0.758

Rotational constants (GHz): 1.859, 0.490, 0.449